Computed enthalpies of isomers (isolated molecules, 298.15 K, ±1.1 kJ/mol)

C6H10O3:

isomer,ΔH relative to the lowest isomer listed (kJ/mol)
CO/C=C/CC(=O)OC,0
CO/C=C\CC(=O)OC,4

C15H23N5O3:

isomer,ΔH relative to the lowest isomer listed (kJ/mol)
O=C(N[C@@H]1CCCO1)n1cnc([C@H](O)N2CC[C@@H]3CCC[C@@H]32)n1,0
O=C(N[C@@H]1CCCO1)n1cnc([C@@H](O)N2CC[C@H]3CCC[C@H]32)n1,14
O=C(N[C@@H]1CCCO1)n1cnc([C@H](O)N2CC[C@H]3CCC[C@@H]32)n1,46
O=C(N[C@@H]1CCCO1)n1cnc([C@@H](O)N2CC[C@@H]3CCC[C@H]32)n1,46